**Computed bond dissociation enthalpies (gas phase, 298.15 K, ±0.5 kcal/mol)**

**O=C(S)CC1CO1**

bond  radicals formed                       bond dissociation enthalpy (kcal/mol)
C-S   O=[C]CC1CO1 + sulfanyl radical, [SH]  74.6
C-C   O=[C]S + [CH2]C1CO1                   78.2
S-H   O=C([S])CC1CO1 + hydrogen atom, [H]   89.0
C-C   [CH2]C(=O)S + [CH]1CO1                90.5
C-H   O=C(S)[CH]C1CO1 + hydrogen atom, [H]  91.5
C-H   O=C(S)C[C]1CO1 + hydrogen atom, [H]   102.6
C-H   O=C(S)CC1[CH]O1 + hydrogen atom, [H]  104.0

**O=C(S)COc1ccccc1**

bond  radicals formed                             bond dissociation enthalpy (kcal/mol)
C-O   [CH2]C(=O)S + phenoxy radical, [O]c1ccccc1  60.1
C-S   O=[C]COc1ccccc1 + sulfanyl radical, [SH]    75.4
C-C   O=[C]S + [CH2]Oc1ccccc1                     77.3
C-H   O=C(S)[CH]Oc1ccccc1 + hydrogen atom, [H]    87.4
S-H   O=C([S])COc1ccccc1 + hydrogen atom, [H]     88.9
C-O   [O]CC(=O)S + phenyl radical, [c]1ccccc1     101.3
C-H   O=C(S)COc1[c]cccc1 + hydrogen atom, [H]     112.6
C-H   O=C(S)COc1c[c]ccc1 + hydrogen atom, [H]     112.8
C-H   O=C(S)COc1cc[c]cc1 + hydrogen atom, [H]     113.8

**O=C(S)Cc1cccs1**

bond  radicals formed                         bond dissociation enthalpy (kcal/mol)
C-C   O=[C]S + [CH2]c1cccs1                   65.3
C-S   O=[C]Cc1cccs1 + sulfanyl radical, [SH]  74.5
C-H   O=C(S)[CH]c1cccs1 + hydrogen atom, [H]  79.3
S-H   O=C([S])Cc1cccs1 + hydrogen atom, [H]   86.5
C-C   [CH2]C(=O)S + [c]1cccs1                 101.9
C-H   O=C(S)Cc1[c]ccs1 + hydrogen atom, [H]   115.6
C-H   O=C(S)Cc1c[c]cs1 + hydrogen atom, [H]   115.9
C-H   O=C(S)Cc1cc[c]s1 + hydrogen atom, [H]   117.8

**O=C(S)Cc1ccncc1**

bond  radicals formed                          bond dissociation enthalpy (kcal/mol)
C-C   O=[C]S + [CH2]c1ccncc1                   68.9
C-S   O=[C]Cc1ccncc1 + sulfanyl radical, [SH]  74.5
C-H   O=C(S)[CH]c1ccncc1 + hydrogen atom, [H]  85.2
S-H   O=C([S])Cc1ccncc1 + hydrogen atom, [H]   88.8
C-C   [CH2]C(=O)S + [c]1ccncc1                 96.7
C-H   O=C(S)Cc1c[c]ncc1 + hydrogen atom, [H]   107.4
C-H   O=C(S)Cc1[c]cncc1 + hydrogen atom, [H]   113.4

**O=C([SiH3])C[SiH3]**

bond  radicals formed                             bond dissociation enthalpy (kcal/mol)
C-Si  O=[C]C[SiH3] + [SiH3]                       70.2
C-C   O=[C][SiH3] + [CH2][SiH3]                   74.1
C-Si  [CH2]C(=O)[SiH3] + [SiH3]                   80.7
Si-H  O=C([SiH2])C[SiH3] + hydrogen atom, [H]     89.0
Si-H  O=C([SiH3])C[SiH2] + hydrogen atom, [H]     91.7
C-H   O=C([SiH3])[CH][SiH3] + hydrogen atom, [H]  93.2

**O=C([SiH3])Cc1ccccc1**

bond  radicals formed                                bond dissociation enthalpy (kcal/mol)
C-C   O=[C][SiH3] + benzyl radical, [CH2]c1ccccc1    63.3
C-Si  O=[C]Cc1ccccc1 + [SiH3]                        71.5
C-H   O=C([SiH3])[CH]c1ccccc1 + hydrogen atom, [H]   83.3
Si-H  O=C([SiH2])Cc1ccccc1 + hydrogen atom, [H]      89.0
C-C   [CH2]C(=O)[SiH3] + phenyl radical, [c]1ccccc1  96.1
C-H   O=C([SiH3])Cc1c[c]ccc1 + hydrogen atom, [H]    112.7
C-H   O=C([SiH3])Cc1[c]cccc1 + hydrogen atom, [H]    112.8
C-H   O=C([SiH3])Cc1cc[c]cc1 + hydrogen atom, [H]    113.0